Isomers, computed (isolated molecules, 298.15 K)

C2H5N3O2S (±0.4 kcal/mol):

isomer: enthalpy above the lowest of these (kcal/mol)
- CS(=O)(=O)CN=[N+]=[N-]: 0.0
- CNC(=S)N[N+](=O)[O-]: 21.0

C13H13Cl (±0.2 kcal/mol):

- C=C(C)[C@@H]1[C@H]2[C@H](c3ccc(Cl)cc3)[C@@H]12: 0.0
- C=C(C)[C@H]1[C@H]2[C@@H](c3ccc(Cl)cc3)[C@@H]12: 2.2

C13H13NO2 (±0.3 kcal/mol):

- Cc1ccc([C@@H]2C=C[C@H]([N+](=O)[O-])C=C2)cc1: 0.0
- Cc1ccc([C@@H]2C=C[C@@H]([N+](=O)[O-])C=C2)cc1: 0.6

C8H10ClFN2 (±0.5 kcal/mol):

- CCc1c(CN)cnc(F)c1Cl: 0.0
- CC(C)(C)c1ncc(F)c(Cl)n1: 0.9

C10H9F3O2 (±0.2 kcal/mol):

- OC(O)/C=C/c1ccc(C(F)(F)F)cc1: 0.0
- OC(O)/C=C\c1ccc(C(F)(F)F)cc1: 1.8

C13H13NO3 (±0.3 kcal/mol):

- CC(=O)/C(=C/c1ccc([N+](=O)[O-])cc1)C1CC1: 0.0
- CC(=O)/C(=C\c1ccc([N+](=O)[O-])cc1)C1CC1: 0.7

C12H12F3N3O4S (±0.3 kcal/mol):

- CSc1cccc(/C(=N\O)C(N)=O)c1[C@H](/C=N/O)OC(F)(F)F: 0.0
- CSc1cccc(/C(=N\O)C(N)=O)c1[C@H](/C=N\O)OC(F)(F)F: 1.2
- CSc1cccc(/C(=N/O)C(N)=O)c1[C@H](/C=N\O)OC(F)(F)F: 3.9
- CSc1cccc(/C(=N/O)C(N)=O)c1[C@H](/C=N/O)OC(F)(F)F: 5.0

C7H6N2O4 (±0.6 kcal/mol):

- CC(=O)Oc1ccc([N+](=O)[O-])cn1: 0.0
- CC(=O)Oc1cccc([N+](=O)[O-])n1: 0.0
- CC(=O)Oc1ccc([N+](=O)[O-])nc1: 4.2
- COC(=O)c1ccc([N+](=O)[O-])nc1: 4.2
- COC(=O)c1ccnc([N+](=O)[O-])c1: 4.5
- CC(=O)Oc1cncc([N+](=O)[O-])c1: 5.0
- COC(=O)c1cccc([N+](=O)[O-])n1: 5.4
- COC(=O)c1ccc([N+](=O)[O-])cn1: 6.1
- CC(=O)Oc1ccncc1[N+](=O)[O-]: 6.4
- CC(=O)Oc1cnccc1[N+](=O)[O-]: 8.2
- COC(=O)c1cnccc1[N+](=O)[O-]: 10.2
- COC(=O)c1ccncc1[N+](=O)[O-]: 10.2